## Enthalpies of isomers, computed (isolated molecules, 298.15 K)

### C13H20N4OS (±1.2 kJ/mol)

| isomer | relative enthalpy (kJ/mol) |
| --- | --- |
| c1nnncc1CS[C@]12CCOC[C@H]1CCCCN2 | 0.0 |
| c1nnncc1CS[C@]12CCOC[C@@H]1CCCCN2 | 15.2 |

### C9H11N3O (±1 kJ/mol)

| isomer | relative enthalpy (kJ/mol) |
| --- | --- |
| C=Cc1cc(/C=N/O)ccc1NN | 0.0 |
| C=Cc1cc(/C=N\O)ccc1NN | 6.9 |

### C18H31FN2O2S (±1.4 kJ/mol)

| isomer | relative enthalpy (kJ/mol) |
| --- | --- |
| NN[C@H](C[C@H]1CCC[C@](C=O)(CO)C1)C[C@@]12CCS[C@@H]1[C@H](F)CC2 | 0.0 |
| NN[C@H](C[C@H]1CCC[C@](C=O)(CO)C1)C[C@@]12CCS[C@H]1[C@H](F)CC2 | 15.8 |
| NN[C@H](C[C@H]1CCC[C@@](C=O)(CO)C1)C[C@@]12CCS[C@H]1[C@H](F)CC2 | 16.5 |
| NN[C@H](C[C@H]1CCC[C@@](C=O)(CO)C1)C[C@@]12CCS[C@H]1[C@@H](F)CC2 | 20.2 |

### C6H8N2O2 (±1.9 kJ/mol)

| isomer | relative enthalpy (kJ/mol) |
| --- | --- |
| CCc1cc(C(N)=O)no1 | 0.0 |
| COc1c[nH]c(CC=O)n1 | 5.7 |
| C[C@H]1Cc2c(NO)noc21 | 407.6 |

### C15H26N2S2 (±1.2 kJ/mol)

| isomer | relative enthalpy (kJ/mol) |
| --- | --- |
| C[C@H]([C@H]1CS[C@@H]2NCS[C@H]12)[C@]12CCCC[C@H]1CNC2 | 0.0 |
| C[C@H]([C@H]1CS[C@H]2NCS[C@@H]12)[C@@]12CCCC[C@@H]1CNC2 | 5.4 |
| C[C@H]([C@H]1CS[C@H]2NCS[C@@H]12)[C@]12CCCC[C@H]1CNC2 | 6.1 |
| C[C@H]([C@H]1CS[C@H]2NCS[C@H]12)[C@]12CCCC[C@@H]1CNC2 | 57.2 |

### C11H13N5O2S (±1.2 kJ/mol)

| isomer | relative enthalpy (kJ/mol) |
| --- | --- |
| COc1cnc(C)c(/C=N/c2nsc(NCO)n2)c1 | 0.0 |
| COc1cnc(C)c(/C=N\c2nsc(NCO)n2)c1 | 17.4 |

### C13H17NO2 (±1.1 kJ/mol)

| isomer | relative enthalpy (kJ/mol) |
| --- | --- |
| C=C[C@H](OC/C=C\CCO)c1ccncc1 | 0.0 |
| C=C[C@H](OC/C=C/CCO)c1ccncc1 | 4.6 |

### C7H11ClF2O (±0.9 kJ/mol)

| isomer | relative enthalpy (kJ/mol) |
| --- | --- |
| C[C@]1(Cl)CCCO[C@H]1C(F)F | 0.0 |
| C[C@]1(Cl)CCCO[C@@H]1C(F)F | 2.5 |